## Computed conformers (gas phase, atoms numbered as in the SMILES, hydrogens last, machine-learned potential, ±0.4 kJ/mol)

### N#Cc1cccc2c(/C=N/O)cnnc12

conformer	shape	relative energy (kJ/mol)
1	C7-C8-C9-N10 1°; C9-N10-O11-H20 -180°	0.0
2	C7-C8-C9-N10 -179°; C9-N10-O11-H20 -180°	4.9

### N#Cc1cccc2c(/C=N\O)cnnc12

conformer	shape	relative energy (kJ/mol)
1	C7-C8-C9-N10 61°; C9-N10-O11-H20 177°	0.0
2	C7-C8-C9-N10 -144°; C9-N10-O11-H20 177°	0.7

### CC(=O)NCCl

conformer	shape	relative energy (kJ/mol)
1	C1-C2-N4-C5 15°; C2-N4-C5-Cl6 77°	0.0
2	C1-C2-N4-C5 -178°; C2-N4-C5-Cl6 -176°	6.9
3	C1-C2-N4-C5 -1°; C2-N4-C5-Cl6 -180°	22.5

### CP(C)(=O)[C@@H]1CCC[C@@H](Cl)C1

conformer	shape	relative energy (kJ/mol)
1	C1-P2-C5-C6 -63°; P2 on C5 equatorial; Cl10 on C9 axial	0.0
2	C1-P2-C5-C6 -60°; P2 on C5 axial; Cl10 on C9 equatorial	3.5
3	C1-P2-C5-C6 77°; P2 on C5 equatorial; Cl10 on C9 axial	4.5
4	C1-P2-C5-C6 -158°; P2 on C5 axial; Cl10 on C9 equatorial	15.4
5	C1-P2-C5-C6 37°; P2 on C5 axial; Cl10 on C9 equatorial	17.4

### CC#CCC=C=Cc1ccc(C(F)(F)F)cc1

conformer	shape	relative energy (kJ/mol)
1	C3-C4-C5-C6 122°; C6-C7-C8-C9 -178°; C10-C11-C12-F13 142°	0.0
2	C3-C4-C5-C6 119°; C6-C7-C8-C9 -178°; C10-C11-C12-F13 -23°	0.0
3	C3-C4-C5-C6 120°; C6-C7-C8-C9 -178°; C10-C11-C12-F13 36°	0.1
4	C3-C4-C5-C6 119°; C6-C7-C8-C9 4°; C10-C11-C12-F13 -27°	0.2
5	C3-C4-C5-C6 121°; C6-C7-C8-C9 180°; C10-C11-C12-F13 -89°	1.4

### CCC(=O)CC(=O)S(C)(=O)=O

conformer	shape	relative energy (kJ/mol)
1	C1-C2-C3-O4 -7°; C2-C3-C5-C6 152°; C3-C5-C6-O7 107°; C5-C6-S8-C9 130°	0.0
2	C1-C2-C3-O4 98°; C2-C3-C5-C6 162°; C3-C5-C6-O7 105°; C5-C6-S8-C9 127°	3.9
3	C1-C2-C3-O4 -4°; C2-C3-C5-C6 54°; C3-C5-C6-O7 60°; C5-C6-S8-C9 180°	5.1